**Computed geometry and vibrations (gas phase, Å, at the energy minimum)**

O/N=C\c1nncc(B(O)O)c1S, C5H6BN3O3S:

Vibrational wavenumbers, cm⁻¹: 47, 51, 82, 154, 164, 208, 227, 261, 292, 299, 344, 410, 441, 459, 493, 562, 565, 574, 623, 673, 698, 786, 794, 832, 856, 874, 895, 949, 971, 1012, 1031, 1066, 1091, 1144, 1213, 1229, 1331, 1376, 1392, 1421, 1454, 1537, 1564, 1597, 1635, 2702, 3212, 3214, 3272, 3769, 3857
Zero-point energy: 3.453 eV
Entropy at 298.15 K (vibrations below 60 cm^-1 counted as 60): 454.9 J/(mol K)
Rotational constants (GHz): 1.310, 0.465, 0.346

19
O/N=C\c1nncc(B(O)O)c1S
O -1.8504 0.3875 -3.6669
N -0.8240 -0.4967 -3.6470
C -0.1487 -0.6484 -2.5548
C -0.3202 0.0156 -1.2617
N -1.2042 1.0176 -1.2223
N -1.4085 1.7305 -0.1217
C -0.7150 1.4184 0.9614
C 0.2026 0.3547 1.0605
B 0.8416 0.0917 2.4888
O 1.4823 -1.0386 2.8669
O 0.6760 1.0942 3.3887
C 0.3992 -0.3723 -0.1035
S 1.5757 -1.7003 -0.1522
H -1.8686 0.8571 -2.7984
H 0.6575 -1.3586 -2.6582
H -0.9111 2.0378 1.8244
H 1.5519 -1.6936 2.1647
H 1.0576 0.8775 4.2422
H 0.8061 -2.5740 -0.8109

C=C(CO/C=C/[C@@H]1CO1)C(F)F, C8H10F2O2:

Vibrational wavenumbers, cm⁻¹: 22, 47, 65, 80, 126, 158, 187, 226, 257, 323, 340, 410, 421, 484, 534, 570, 616, 693, 750, 812, 839, 844, 875, 957, 962, 965, 985, 1009, 1059, 1076, 1097, 1132, 1153, 1165, 1198, 1219, 1283, 1289, 1304, 1325, 1362, 1370, 1382, 1425, 1449, 1466, 1504, 1532, 1710, 1724, 3046, 3106, 3112, 3116, 3132, 3160, 3195, 3196, 3201, 3256
Zero-point energy: 4.668 eV
Entropy at 298.15 K (vibrations below 60 cm^-1 counted as 60): 461.7 J/(mol K)
Rotational constants (GHz): 1.470, 0.477, 0.415

22
C=C(CO/C=C/[C@@H]1CO1)C(F)F
C -1.7302 -1.5608 0.6997
C -0.5868 -1.8789 0.1015
C -0.1719 -1.3896 -1.2601
O -0.9892 -0.3444 -1.7487
C -0.7419 0.8979 -1.2650
C 0.1350 1.2572 -0.3242
C 0.2832 2.6722 0.0454
C 1.4907 3.1709 0.7036
O 0.2923 2.9658 1.4533
C 0.3871 -2.7792 0.7818
F 0.7144 -3.8235 -0.0306
F 1.5520 -2.1102 1.0242
H -2.4364 -0.8919 0.2317
H -1.9734 -1.9562 1.6757
H 0.8743 -1.0752 -1.2450
H -0.2677 -2.1995 -1.9807
H -1.3696 1.6258 -1.7610
H 0.7403 0.5402 0.2133
H -0.2971 3.3773 -0.5404
H 2.2910 2.4751 0.9241
H 1.7816 4.2057 0.5756
H 0.0224 -3.1788 1.7256

CC[C@@H]([C@@H]1C[C@@H](S)[C@H]2CCCC[C@H]12)[N@]1[C@H](NC)[C@H]1NO, C15H29N3OS:

Vibrational wavenumbers, cm⁻¹: 25, 34, 44, 71, 73, 90, 107, 111, 120, 132, 147, 161, 192, 196, 201, 221, 228, 259, 278, 309, 315, 320, 336, 359, 379, 408, 429, 449, 452, 489, 501, 540, 595, 608, 646, 680, 732, 765, 794, 800, 831, 856, 868, 880, 894, 905, 907, 927, 930, 950, 966, 978, 1004, 1006, 1027, 1044, 1059, 1065, 1067, 1074, 1083, 1090, 1102, 1123, 1129, 1140, 1147, 1150, 1163, 1175, 1184, 1210, 1221, 1232, 1236, 1252, 1255, 1269, 1284, 1296, 1298, 1307, 1318, 1327, 1334, 1338, 1342, 1349, 1363, 1374, 1376, 1381, 1386, 1393, 1399, 1406, 1414, 1418, 1428, 1462, 1476, 1481, 1488, 1491, 1493, 1498, 1501, 1502, 1507, 1508, 1512, 1527, 2704, 2992, 2993, 3004, 3007, 3013, 3018, 3021, 3036, 3040, 3044, 3046, 3050, 3058, 3068, 3072, 3076, 3081, 3085, 3088, 3095, 3100, 3111, 3116, 3133, 3164, 3484, 3513, 3839
Zero-point energy: 11.904 eV
Entropy at 298.15 K (vibrations below 60 cm^-1 counted as 60): 639.6 J/(mol K)
Rotational constants (GHz): 0.415, 0.204, 0.184

49
CC[C@@H]([C@@H]1C[C@@H](S)[C@H]2CCCC[C@H]12)[N@]1[C@H](NC)[C@H]1NO
C -2.1215 2.8903 1.1831
C -1.1840 2.1879 0.2077
C -1.1169 0.6678 0.4298
C -1.3133 -0.1426 -0.8568
C -1.4560 -1.6580 -0.5454
C -0.5754 -2.4130 -1.5456
S -1.4438 -2.7939 -3.1088
C 0.5454 -1.4066 -1.7990
C 1.5116 -1.6464 -2.9439
C 2.5016 -0.4843 -3.0147
C 1.7813 0.8569 -3.1324
C 0.7903 1.0858 -1.9888
C -0.1963 -0.0748 -1.9343
N 0.1627 0.2863 1.0495
C 0.2087 -0.5029 2.2882
N -1.0005 -0.8024 2.9851
C -0.7680 -0.9731 4.4163
C 0.6014 0.9266 2.2596
N 1.9630 1.3788 2.2124
O 2.5277 1.1662 3.5203
H -2.1359 3.9656 1.0083
H -1.8274 2.7225 2.2186
H -3.1403 2.5181 1.0715
H -0.1795 2.6069 0.2812
H -1.5263 2.3868 -0.8084
H -1.9350 0.3952 1.1060
H -2.2461 0.2188 -1.2953
H -1.0606 -1.8636 0.4517
H -2.4931 -1.9900 -0.5623
H -0.1993 -3.3519 -1.1424
H -2.4294 -3.5006 -2.5452
H 1.1194 -1.3595 -0.8648
H 0.9604 -1.7115 -3.8869
H 2.0384 -2.5947 -2.8161
H 3.1140 -0.4827 -2.1074
H 3.1827 -0.6197 -3.8562
H 1.2406 0.8861 -4.0837
H 2.5094 1.6693 -3.1586
H 0.2743 2.0341 -2.1434
H 1.3284 1.1583 -1.0418
H -0.7045 -0.1011 -2.9051
H 0.9941 -1.2590 2.2855
H -1.4221 -1.6411 2.6061
H -1.7025 -1.2487 4.8999
H -0.4276 -0.0275 4.8340
H -0.0137 -1.7332 4.6478
H -0.0668 1.6085 2.7707
H 2.4632 0.7312 1.6111
H 2.8674 2.0350 3.7433